# Geometry, computed (gas phase, Å, at the energy minimum)

39
C14H21N2PS
C 2.652 1.893 0.213
H -2.011 -1.728 1.691
C 1.133 3.303 -1.142
C 1.550 2.872 0.264
H -0.882 -3.987 1.775
H 0.642 2.076 1.909
H 0.297 -0.684 3.543
H 1.897 3.746 0.816
C -0.198 1.195 0.294
H 1.166 1.359 -2.076
H 0.092 2.512 -2.856
C 0.284 -1.736 3.266
C 0.066 -3.706 1.313
H -0.625 -2.197 3.659
C -1.737 -1.641 -0.418
H 4.283 0.317 0.169
H -2.545 0.552 -1.535
N -1.442 -2.338 -3.748
C 0.448 2.163 -1.885
H -1.612 -2.719 -0.534
H 2.008 3.655 -1.688
C 3.516 1.051 0.188
H 0.438 4.138 -1.037
H 0.872 -4.233 1.823
H 0.076 -0.952 -1.401
C -1.490 0.518 -1.810
C -0.727 1.621 -1.069
H -2.803 -1.434 -0.529
H -1.424 2.445 -0.891
H 0.070 -4.029 0.273
H 0.551 0.403 0.164
P 0.394 -1.901 1.443
C -1.004 -0.931 -1.576
S -1.477 0.507 1.381
H -1.439 0.737 -2.877
C -1.303 -1.262 0.998
H 1.150 -2.222 3.712
C -1.237 -1.716 -2.794
N 0.372 2.354 0.973

Structure: C#C[C@H]1CC[C@H]2C[C@H](C#N)C[C@@H](P(C)C)S[C@@H]2N1

39
C14H21N2PS
H -0.099 -2.799 2.716
H 0.494 2.382 4.469
H -2.245 -3.332 -0.497
H 0.769 -2.545 -2.132
H 2.160 1.459 -1.825
C -0.493 3.687 0.240
H -1.723 -5.016 -0.307
P 0.040 -3.540 0.411
C 1.230 -0.453 -2.161
H -1.665 -2.585 1.901
H 0.110 0.577 1.122
N 3.033 -0.651 -4.057
C 0.315 -1.789 -0.154
C -0.529 0.797 0.253
H -0.349 1.704 -1.655
H -1.124 -4.200 2.417
H 2.140 0.445 -0.404
C 0.304 1.532 -0.793
C 0.719 2.889 -0.220
N -1.687 1.601 0.612
C -0.607 2.705 2.512
H 2.168 -2.126 -1.167
C -1.324 2.878 1.234
C 2.231 -0.562 -3.228
H -1.124 -4.071 -1.664
H 0.269 -0.278 -2.650
C -0.802 -3.242 2.011
C -0.017 2.526 3.549
H 1.273 3.448 -0.975
H 0.892 -1.329 0.653
H -2.254 3.408 1.439
C -1.406 -4.019 -0.613
H -2.268 1.068 1.248
H -1.132 3.914 -0.615
H 1.396 2.731 0.625
C 1.539 0.762 -1.261
C 1.159 -1.804 -1.431
H -0.188 4.627 0.698
S -1.199 -0.800 -0.304

Structure: C#C[C@H]1CC[C@H]2C[C@@H](C#N)C[C@H](P(C)C)S[C@@H]2N1

26
C8H15NO2
H 0.852 0.216 3.381
H 2.337 -0.074 2.470
H 0.785 2.549 2.477
H -2.427 -0.083 -2.448
H 0.750 2.839 0.735
H -2.848 -0.931 -3.946
H -1.228 1.265 0.455
N -0.764 -2.243 -1.695
H -1.210 -0.304 -3.688
C 0.707 0.740 1.295
H -1.171 -0.354 1.159
O -0.195 -0.986 -1.367
H 0.988 0.995 -0.835
C -0.819 0.672 1.275
C 1.146 2.185 1.514
C 1.283 0.285 -0.063
C 0.828 -1.094 -0.457
C -2.067 -0.774 -3.209
C 1.248 -0.130 2.426
H 2.371 0.262 -0.001
H 0.972 -1.175 2.295
H -1.221 1.060 2.211
H 2.234 2.268 1.508
C -1.663 -2.068 -2.583
H -2.149 -2.992 -2.871
O 1.260 -2.126 -0.040

Structure: C/C=N\OC(=O)CC(C)(C)C